Conformers (calculated, gas phase, atoms numbered as in the SMILES, hydrogens last, from a machine-learned potential, ±0.4 kJ/mol):

CCOC[P@](C)CC(=O)C[C@](C)(NN)[C@@H]1N[C@H](Cl)O[C@H]1C:

conformer: shape | energy above the lowest (kJ/mol)
- 1: C1-C2-O3-C4 -179°; C2-O3-C4-P5 -177°; O3-C4-P5-C6 -70°; C4-P5-C7-C8 57°; P5-C7-C8-O9 -82°; hydrogen bond N13-H···O9 2.29 Å | 0.00
- 2: C1-C2-O3-C4 -178°; C2-O3-C4-P5 164°; O3-C4-P5-C6 47°; C4-P5-C7-C8 -71°; P5-C7-C8-O9 102°; hydrogen bond N14-H···O9 2.01 Å | 1.20
- 3: C1-C2-O3-C4 -68°; C2-O3-C4-P5 -167°; O3-C4-P5-C6 -74°; C4-P5-C7-C8 48°; P5-C7-C8-O9 86° | 2.37
- 4: C1-C2-O3-C4 179°; C2-O3-C4-P5 -179°; O3-C4-P5-C6 -75°; C4-P5-C7-C8 -106°; P5-C7-C8-O9 -113°; hydrogen bond N13-H···O9 2.29 Å | 8.19
- 5: C1-C2-O3-C4 178°; C2-O3-C4-P5 -173°; O3-C4-P5-C6 56°; C4-P5-C7-C8 -76°; P5-C7-C8-O9 -92° | 10.48

CCOC[P@](C)CC(=O)C[C@](C)(NN)[C@@H]1N[C@@H](Cl)O[C@H]1C:

- 1: C1-C2-O3-C4 -180°; C2-O3-C4-P5 178°; O3-C4-P5-C6 50°; C4-P5-C7-C8 175°; P5-C7-C8-O9 -121° | 0.00
- 2: C1-C2-O3-C4 -73°; C2-O3-C4-P5 -170°; O3-C4-P5-C6 -74°; C4-P5-C7-C8 -78°; P5-C7-C8-O9 99° | 20.05
- 3: C1-C2-O3-C4 71°; C2-O3-C4-P5 157°; O3-C4-P5-C6 166°; C4-P5-C7-C8 -155°; P5-C7-C8-O9 -42°; hydrogen bond N16-H···O3 2.09 Å | 20.26
- 4: C1-C2-O3-C4 72°; C2-O3-C4-P5 172°; O3-C4-P5-C6 51°; C4-P5-C7-C8 -177°; P5-C7-C8-O9 -102°; hydrogen bond N14-H···N16 2.19 Å | 20.61
- 5: C1-C2-O3-C4 -173°; C2-O3-C4-P5 80°; O3-C4-P5-C6 -176°; C4-P5-C7-C8 -50°; P5-C7-C8-O9 111° | 31.65

CCOC[P@](C)c1cc(N(C)[C@H](C(=O)OC)[C@H](C)NOCC)[nH]n1:

- 1: C1-C2-O3-C4 -177°; C2-O3-C4-P5 -67°; O3-C4-P5-C6 -147°; C4-P5-C7-C8 -73°; C8-C9-N10-C11 -177° | 0.00
- 2: C1-C2-O3-C4 -81°; C2-O3-C4-P5 -82°; O3-C4-P5-C6 -74°; C4-P5-C7-C8 166°; C8-C9-N10-C11 165°; hydrogen bond N19-H···O14 2.16 Å | 8.19
- 3: C1-C2-O3-C4 -178°; C2-O3-C4-P5 77°; O3-C4-P5-C6 180°; C4-P5-C7-C8 -126°; C8-C9-N10-C11 2° | 10.54
- 4: C1-C2-O3-C4 -67°; C2-O3-C4-P5 -62°; O3-C4-P5-C6 -165°; C4-P5-C7-C8 -129°; C8-C9-N10-C11 -155° | 11.26
- 5: C1-C2-O3-C4 81°; C2-O3-C4-P5 79°; O3-C4-P5-C6 180°; C4-P5-C7-C8 -122°; C8-C9-N10-C11 32° | 14.67

CCOC[P@](C)c1ccc(NCS)nc1:

- 1: C1-C2-O3-C4 180°; C2-O3-C4-P5 -177°; O3-C4-P5-C6 177°; C4-P5-C7-C8 -77°; C9-C10-N11-C12 167° | 0.00
- 2: C1-C2-O3-C4 -180°; C2-O3-C4-P5 178°; O3-C4-P5-C6 47°; C4-P5-C7-C8 59°; C9-C10-N11-C12 168° | 1.73
- 3: C1-C2-O3-C4 -180°; C2-O3-C4-P5 177°; O3-C4-P5-C6 47°; C4-P5-C7-C8 -120°; C9-C10-N11-C12 -168° | 4.40
- 4: C1-C2-O3-C4 -179°; C2-O3-C4-P5 -177°; O3-C4-P5-C6 -70°; C4-P5-C7-C8 -121°; C9-C10-N11-C12 168° | 10.22
- 5: C1-C2-O3-C4 179°; C2-O3-C4-P5 -79°; O3-C4-P5-C6 -77°; C4-P5-C7-C8 -80°; C9-C10-N11-C12 168° | 10.43

CCOC[P@](CCl)[C@]1(OC(=O)n2cnnn2)[C@H](Cl)CC[C@@H]1NO:

- 1: C1-C2-O3-C4 169°; C2-O3-C4-P5 -178°; O3-C4-P5-C6 40°; C4-P5-C6-Cl7 -79°; C4-P5-C8-O9 46° | 0.00
- 2: C1-C2-O3-C4 -178°; C2-O3-C4-P5 178°; O3-C4-P5-C6 60°; C4-P5-C6-Cl7 79°; C4-P5-C8-O9 68° | 0.82
- 3: C1-C2-O3-C4 176°; C2-O3-C4-P5 -80°; O3-C4-P5-C6 -79°; C4-P5-C6-Cl7 157°; C4-P5-C8-O9 14°; hydrogen bond O23-H···O11 2.15 Å | 5.04
- 4: C1-C2-O3-C4 -178°; C2-O3-C4-P5 -179°; O3-C4-P5-C6 -78°; C4-P5-C6-Cl7 -171°; C4-P5-C8-O9 79° | 9.20
- 5: C1-C2-O3-C4 82°; C2-O3-C4-P5 -164°; O3-C4-P5-C6 61°; C4-P5-C6-Cl7 77°; C4-P5-C8-O9 64° | 9.82